Tautomers, calculated (gas phase, 298.15 K, machine-learned potential, ±1.9 kJ/mol):

tautomer A	tautomer B	ΔH (A to B) (kJ/mol)	ΔG (A to B) (kJ/mol)
NCC1CCCC1=C(O)O	NCC1CCCC1C(=O)O	-83.2	-82.1